Computed bonds broken and formed (isolated molecules, 298.15 K, bond dissociation enthalpies in kJ/mol, from a machine-learned potential, ±2 kJ/mol):

CSCC(=O)C(C)=O + CCl → CCC(=O)C(=O)CSC + Cl: ΔH -32.4 kJ/mol
  broken: C-H in CSCC(=O)C(C)=O 399.0, C-Cl in CCl 349.7
  formed: C-C in CCC(=O)C(=O)CSC 350.0, H-Cl in Cl 431.1